## Conformers of FC(F)[C@@H]1CC[C@H]2CCCS[C@@H]21, calculated (isolated molecules, atoms numbered as in the SMILES, hydrogens last, machine-learned potential, ±0.1 kcal/mol)

conformer: shape | ΔE (kcal/mol)
1: F1-C2-C4-C5 53°; C6 on C7 equatorial; C4 on C12 equatorial | 0.00
2: F1-C2-C4-C5 -52°; C6 on C7 equatorial; C4 on C12 equatorial | 1.04
3: F1-C2-C4-C5 -175°; C6 on C7 equatorial; C4 on C12 equatorial | 2.35
4: F1-C2-C4-C5 54° | 4.71
5: F1-C2-C4-C5 -54° | 5.40